# Isomers, calculated (gas phase, 298.15 K, machine-learned potential, ±0.012 eV)

## C12H11F3O2

| isomer | enthalpy above the lowest of these (eV) |
| --- | --- |
| O=C[C@H](/C=C\OC(F)(F)F)Cc1ccccc1 | 0.000 |
| O=C[C@H](/C=C/OC(F)(F)F)Cc1ccccc1 | 0.018 |

## C13H10N2O2

| isomer | enthalpy above the lowest of these (eV) |
| --- | --- |
| N#Cc1ccc(C/C(=N/O)c2ccco2)cc1 | 0.000 |
| N#Cc1ccc(C/C(=N\O)c2ccco2)cc1 | 0.045 |

## C5H8FN

| isomer | enthalpy above the lowest of these (eV) |
| --- | --- |
| CC/C=C\C=N\F | 0.071 |
| CC/C=C/C=N\F | 0.006 |
| CC/C=C\C=N/F | 0.088 |
| CC/C=C/C=N/F | 0.000 |

## C9H10

| isomer | enthalpy above the lowest of these (eV) |
| --- | --- |
| C#CC(=C)/C=C/C(=C)C | 0.000 |
| C#CC(=C)/C=C\C(=C)C | 0.345 |

## C18H32FNO

| isomer | enthalpy above the lowest of these (eV) |
| --- | --- |
| CN(C)[C@H]1CCCC[C@H](O[C@@H]2CC[C@@H](F)C2)[C@H]2CCC[C@@H]21 | 0.097 |
| CN(C)[C@H]1CCCC[C@H](O[C@@H]2CC[C@H](F)C2)[C@H]2CCC[C@H]21 | 0.255 |
| CN(C)[C@H]1CCCC[C@H](O[C@H]2CC[C@@H](F)C2)[C@H]2CCC[C@H]21 | 0.271 |
| CN(C)[C@H]1CCCC[C@@H](O[C@H]2CC[C@H](F)C2)[C@H]2CCC[C@@H]21 | 0.000 |

## C9H14F4N2O2

| isomer | enthalpy above the lowest of these (eV) |
| --- | --- |
| CN[C@]1(C(=O)OC)N[C@@H](C(F)(F)F)CC[C@H]1F | 0.000 |
| CN[C@]1(C(=O)OC)N[C@H](C(F)(F)F)CC[C@@H]1F | 0.076 |
| CN[C@]1(C(=O)OC)N[C@@H](C(F)(F)F)CC[C@@H]1F | 0.059 |
| CN[C@]1(C(=O)OC)N[C@H](C(F)(F)F)CC[C@H]1F | 0.131 |

## C13H25N5O2S2

| isomer | enthalpy above the lowest of these (eV) |
| --- | --- |
| C[C@](CCCO)(CNN)[C@@H]1Cc2nsnc2[C@@H](SCCN)O1 | 0.076 |
| C[C@](CCCO)(CNN)[C@@H]1Cc2nsnc2[C@H](SCCN)O1 | 0.265 |
| C[C@](CCCO)(CNN)[C@H]1Cc2nsnc2[C@@H](SCCN)O1 | 0.310 |
| C[C@](CCCO)(CNN)[C@H]1Cc2nsnc2[C@H](SCCN)O1 | 0.000 |

## C13H23NO

| isomer | enthalpy above the lowest of these (eV) |
| --- | --- |
| CC(C)[C@H]1CCC[C@]2(C(N)=O)CCC[C@H]12 | 0.099 |
| CC(C)[C@H]1CCC[C@@]2(C(N)=O)CCC[C@@H]12 | 0.000 |
| CC(C)[C@H]1CCC[C@]2(C(N)=O)CCC[C@@H]12 | 0.403 |
| CC(C)[C@H]1CCC[C@@]2(C(N)=O)CCC[C@H]12 | 0.086 |